Proton affinities (calculated, isolated molecules, 298.15 K, ±0.6 kcal/mol):

**C(CC1CC1)=NCCc1ccccc1**

ion formed                 atom  proton affinity (kcal/mol)
C(CC1CC1)=[NH+]CCc1ccccc1  N     234.3

**C(CC1CC1)=NCc1ccccc1**

ion formed                atom  proton affinity (kcal/mol)
C(CC1CC1)=[NH+]Cc1ccccc1  N     232.6